Vibrations, calculated (isolated molecules, harmonic)

COc1ccc(/C=N\CC(F)(F)F)cc1, C10H10F3NO:

Harmonic vibrations (cm^-1): 22, 44, 64, 85, 116, 157, 161, 200, 245, 291, 312, 368, 377, 416, 427, 488, 508, 538, 548, 558, 622, 646, 709, 726, 786, 826, 840, 857, 882, 930, 966, 984, 1000, 1028, 1032, 1079, 1135, 1172, 1182, 1186, 1198, 1213, 1233, 1293, 1309, 1329, 1337, 1340, 1418, 1424, 1457, 1471, 1480, 1508, 1517, 1554, 1621, 1659, 1699, 3028, 3034, 3097, 3098, 3100, 3165, 3177, 3201, 3217, 3224
Zero-point energy: 118.5 kcal/mol
Entropy at 298.15 K (vibrations below 60 cm^-1 counted as 60): 490.2 J/(mol K)
Rotational constants (GHz): 1.612, 0.219, 0.209

c1ccc([C@H]2COO2)cc1, C8H8O2:

Harmonic vibrations (cm^-1): 50, 97, 127, 232, 314, 356, 410, 528, 595, 625, 705, 714, 768, 824, 861, 863, 930, 948, 992, 1001, 1010, 1020, 1046, 1054, 1093, 1121, 1172, 1177, 1197, 1243, 1282, 1318, 1342, 1354, 1411, 1491, 1523, 1535, 1635, 1656, 3052, 3057, 3131, 3174, 3184, 3193, 3201, 3210
Zero-point energy: 89.8 kcal/mol
Entropy at 298.15 K (vibrations below 60 cm^-1 counted as 60): 377.5 J/(mol K)
Rotational constants (GHz): 3.770, 0.822, 0.742

CN(C)C1=C[C@H]1P(C)C, C7H14NP:

Harmonic vibrations (cm^-1): 40, 64, 82, 160, 168, 193, 200, 201, 216, 231, 254, 289, 367, 377, 411, 574, 617, 668, 684, 722, 730, 824, 877, 895, 923, 964, 992, 1042, 1064, 1081, 1129, 1176, 1192, 1283, 1291, 1310, 1325, 1360, 1446, 1465, 1467, 1468, 1476, 1481, 1492, 1503, 1509, 1526, 1855, 2973, 2996, 2999, 3019, 3021, 3092, 3094, 3106, 3108, 3120, 3125, 3141, 3146, 3312
Zero-point energy: 122.8 kcal/mol
Entropy at 298.15 K (vibrations below 60 cm^-1 counted as 60): 453.7 J/(mol K)
Rotational constants (GHz): 2.657, 0.784, 0.652

CCOc1cnccc1[C@](Cc1ccoc1)(C(C)C)C(F)F, C17H21F2NO2:

Harmonic vibrations (cm^-1): 24, 35, 55, 62, 75, 98, 102, 115, 130, 154, 161, 197, 202, 222, 232, 238, 264, 270, 277, 302, 316, 325, 358, 368, 403, 419, 464, 488, 511, 568, 572, 617, 618, 637, 650, 673, 699, 737, 748, 782, 811, 820, 836, 848, 857, 872, 888, 912, 925, 932, 945, 974, 980, 983, 1005, 1052, 1061, 1083, 1096, 1100, 1104, 1123, 1133, 1146, 1152, 1171, 1187, 1188, 1212, 1219, 1236, 1256, 1268, 1281, 1295, 1307, 1315, 1343, 1355, 1362, 1400, 1403, 1406, 1414, 1420, 1424, 1435, 1436, 1450, 1490, 1495, 1501, 1505, 1509, 1516, 1524, 1528, 1542, 1544, 1599, 1636, 1637, 3020, 3038, 3049, 3051, 3057, 3066, 3086, 3109, 3115, 3118, 3130, 3133, 3138, 3146, 3162, 3181, 3204, 3231, 3250, 3274, 3289
Zero-point energy: 223.7 kcal/mol
Entropy at 298.15 K (vibrations below 60 cm^-1 counted as 60): 625.4 J/(mol K)
Rotational constants (GHz): 0.322, 0.263, 0.231

N#CCOC[C@H]1CO1, C5H7NO2:

Harmonic vibrations (cm^-1): 36, 81, 153, 191, 275, 348, 350, 395, 533, 598, 795, 871, 905, 929, 973, 992, 1059, 1103, 1139, 1166, 1167, 1197, 1283, 1300, 1336, 1373, 1403, 1466, 1491, 1493, 1534, 2292, 3030, 3070, 3113, 3119, 3136, 3148, 3216
Zero-point energy: 74.4 kcal/mol
Entropy at 298.15 K (vibrations below 60 cm^-1 counted as 60): 372.1 J/(mol K)
Rotational constants (GHz): 3.716, 1.338, 1.170

CC(C)c1ccc(Cc2ccccc2)o1, C14H16O:

Harmonic vibrations (cm^-1): 19, 24, 50, 56, 124, 150, 216, 232, 239, 260, 280, 333, 342, 410, 425, 474, 487, 601, 622, 624, 630, 690, 703, 711, 785, 801, 838, 847, 858, 895, 930, 935, 949, 973, 981, 986, 987, 1005, 1020, 1033, 1050, 1100, 1104, 1143, 1172, 1176, 1197, 1199, 1211, 1231, 1240, 1245, 1333, 1334, 1347, 1362, 1368, 1399, 1418, 1421, 1488, 1491, 1497, 1498, 1509, 1520, 1535, 1614, 1634, 1654, 1657, 3020, 3034, 3035, 3038, 3073, 3109, 3114, 3122, 3128, 3173, 3174, 3187, 3197, 3208, 3257, 3269
Zero-point energy: 165.6 kcal/mol
Entropy at 298.15 K (vibrations below 60 cm^-1 counted as 60): 492.5 J/(mol K)
Rotational constants (GHz): 1.966, 0.246, 0.241